**Electron affinities of radicals, computed (isolated molecules, 298.15 K, machine-learned potential, ±0.5 kcal/mol)**

| radical | anion | electron affinity (kcal/mol) |
| --- | --- | --- |
| CC([O])=CC(=O)CCCl | CC([O-])=CC(=O)CCCl | 72.0 |
| COC(=O)C1=NC(C(F)(F)F)=C[N]1 | COC(=O)c1nc(C(F)(F)F)c[n-]1 | 90.0 |